Calculated electron affinities of radicals (gas phase, 298.15 K, from a machine-learned potential, ±2 kJ/mol):

radical: anion; electron affinity (kJ/mol)
CCN1CCC(C[NH])CC1=O: CCN1CCC(C[NH-])CC1=O; 111
CCN1CCC(CN)[CH]C1=O: CCN1CCC(CN)[CH-]C1=O; 151
CC(C)C1C[CH]C(=O)C(S(C)(=O)=O)C1: CC(C)C1C[CH-]C(=O)C(S(C)(=O)=O)C1; 220
[CH2]S(=O)(=O)C1CC(C(C)C)CCC1=O: [CH2-]S(=O)(=O)C1CC(C(C)C)CCC1=O; 244
CC(C)C1CCC(=O)[C](S(C)(=O)=O)C1: CC(C)C1CCC(=O)[C-](S(C)(=O)=O)C1; 275